Calculated deprotonation enthalpies (gas phase, 298.15 K, ±2 kJ/mol)

NC(=O)COc1ccccc1

ion formed: atom; deprotonation enthalpy (kJ/mol)
- [NH-]C(=O)COc1ccccc1: N; 1484
- NC(=O)[CH-]Oc1ccccc1: C; 1543

COC(=O)CCC=O

- COC(=O)C[CH-]C=O: C; 1509
- COC(=O)[CH-]CC=O: C; 1514

CP(CC(C)(C)C)C1CCCN1

- CP(CC(C)(C)C)C1CCC[N-]1: N; 1595